Bond strengths, computed (gas phase, 298.15 K, machine-learned potential, ±0.5 kcal/mol)

**NCCCS(=O)(=O)c1ncc2ccccc2n1**

| bond | radicals formed | bond dissociation enthalpy (kcal/mol) |
| --- | --- | --- |
| C-S | NCCC[S](=O)=O + [c]1ncc2ccccc2n1 | 73.0 |
| C-S | [CH2]CCN + O=[S](=O)c1ncc2ccccc2n1 | 75.0 |
| C-C | [CH2]N + [CH2]CS(=O)(=O)c1ncc2ccccc2n1 | 82.6 |
| C-N | amino radical ([NH2]) + [CH2]CCS(=O)(=O)c1ncc2ccccc2n1 | 86.6 |
| C-H | N[CH]CCS(=O)(=O)c1ncc2ccccc2n1 + hydrogen atom ([H]) | 90.8 |
| C-C | [CH2]CN + [CH2]S(=O)(=O)c1ncc2ccccc2n1 | 94.4 |
| C-H | NC[CH]CS(=O)(=O)c1ncc2ccccc2n1 + hydrogen atom ([H]) | 97.5 |
| C-H | NCC[CH]S(=O)(=O)c1ncc2ccccc2n1 + hydrogen atom ([H]) | 99.2 |
| N-H | [NH]CCCS(=O)(=O)c1ncc2ccccc2n1 + hydrogen atom ([H]) | 100.5 |
| C-H | NCCCS(=O)(=O)c1n[c]c2ccccc2n1 + hydrogen atom ([H]) | 106.5 |
| C-H | NCCCS(=O)(=O)c1ncc2cc[c]cc2n1 + hydrogen atom ([H]) | 113.0 |
| C-H | NCCCS(=O)(=O)c1ncc2c[c]ccc2n1 + hydrogen atom ([H]) | 113.5 |
| C-H | NCCCS(=O)(=O)c1ncc2[c]cccc2n1 + hydrogen atom ([H]) | 113.7 |
| C-H | NCCCS(=O)(=O)c1ncc2ccc[c]c2n1 + hydrogen atom ([H]) | 115.5 |

**NCCNC(=O)c1cc(COc2cc(F)ncn2)n[nH]1**

| bond | radicals formed | bond dissociation enthalpy (kcal/mol) |
| --- | --- | --- |
| C-O | [CH2]c1cc(C(=O)NCCN)[nH]n1 + [O]c1cc(F)ncn1 | 73.3 |
| C-C | [CH2]N + [CH2]NC(=O)c1cc(COc2cc(F)ncn2)n[nH]1 | 76.2 |
| C-N | amino radical ([NH2]) + [CH2]CNC(=O)c1cc(COc2cc(F)ncn2)n[nH]1 | 86.5 |
| C-H | N[CH]CNC(=O)c1cc(COc2cc(F)ncn2)n[nH]1 + hydrogen atom ([H]) | 90.0 |
| C-H | NCCNC(=O)c1cc([CH]Oc2cc(F)ncn2)n[nH]1 + hydrogen atom ([H]) | 91.7 |
| C-H | NC[CH]NC(=O)c1cc(COc2cc(F)ncn2)n[nH]1 + hydrogen atom ([H]) | 93.8 |
| C-N | [CH2]CN + [NH]C(=O)c1cc(COc2cc(F)ncn2)n[nH]1 | 97.7 |
| N-H | [NH]CCNC(=O)c1cc(COc2cc(F)ncn2)n[nH]1 + hydrogen atom ([H]) | 98.4 |
| C-N | [NH]CCN + O=[C]c1cc(COc2cc(F)ncn2)n[nH]1 | 99.2 |
| C-C | NCCNC(=O)c1c[c]n[nH]1 + [CH2]Oc1cc(F)ncn1 | 106.2 |
| N-H | NCCNC(=O)C1=CC(COc2cc(F)ncn2)=N[N]1 + hydrogen atom ([H]) | 106.7 |
| N-H | NCC[N]C(=O)c1cc(COc2cc(F)ncn2)n[nH]1 + hydrogen atom ([H]) | 106.9 |
| C-O | NCCNC(=O)c1cc(C[O])n[nH]1 + Fc1c[c]ncn1 | 107.0 |
| C-H | NCCNC(=O)c1cc(COc2cc(F)n[c]n2)n[nH]1 + hydrogen atom ([H]) | 108.5 |
| C-C | NCCN[C]=O + Fc1cc(OCc2c[c][nH]n2)ncn1 | 109.1 |
| C-H | NCCNC(=O)c1cc(COc2[c]c(F)ncn2)n[nH]1 + hydrogen atom ([H]) | 116.5 |
| C-H | NCCNC(=O)c1[c]c(COc2cc(F)ncn2)n[nH]1 + hydrogen atom ([H]) | 120.3 |
| C-F | NCCNC(=O)c1cc(COc2c[c]ncn2)n[nH]1 + fluorine atom ([F]) | 127.0 |

**NCCOC(=O)C1CC1C(=O)Nc1cnc2ccccc2n1**

| bond | radicals formed | bond dissociation enthalpy (kcal/mol) |
| --- | --- | --- |
| C-C | [CH2]N + [CH2]OC(=O)C1CC1C(=O)Nc1cnc2ccccc2n1 | 83.1 |
| C-N | amino radical ([NH2]) + [CH2]COC(=O)C1CC1C(=O)Nc1cnc2ccccc2n1 | 86.9 |
| C-N | NCCOC(=O)C1CC1[C]=O + [NH]c1cnc2ccccc2n1 | 87.7 |
| C-O | [CH2]CN + [O]C(=O)C1CC1C(=O)Nc1cnc2ccccc2n1 | 91.5 |
| C-H | N[CH]COC(=O)C1CC1C(=O)Nc1cnc2ccccc2n1 + hydrogen atom ([H]) | 92.7 |
| C-H | NC[CH]OC(=O)C1CC1C(=O)Nc1cnc2ccccc2n1 + hydrogen atom ([H]) | 98.4 |
| C-C | NCCOC(=O)C1[CH]C1 + O=[C]Nc1cnc2ccccc2n1 | 100.5 |
| C-O | NCC[O] + O=[C]C1CC1C(=O)Nc1cnc2ccccc2n1 | 100.9 |
| N-H | [NH]CCOC(=O)C1CC1C(=O)Nc1cnc2ccccc2n1 + hydrogen atom ([H]) | 101.2 |
| N-H | NCCOC(=O)C1CC1C(=O)[N]c1cnc2ccccc2n1 + hydrogen atom ([H]) | 104.0 |
| C-C | NCCO[C]=O + O=C(Nc1cnc2ccccc2n1)C1[CH]C1 | 104.7 |
| C-H | NCCOC(=O)C1C[C]1C(=O)Nc1cnc2ccccc2n1 + hydrogen atom ([H]) | 106.7 |
| C-H | NCCOC(=O)C1CC1C(=O)Nc1[c]nc2ccccc2n1 + hydrogen atom ([H]) | 107.6 |
| C-N | [NH]C(=O)C1CC1C(=O)OCCN + [c]1cnc2ccccc2n1 | 110.3 |
| C-H | NCCOC(=O)[C]1CC1C(=O)Nc1cnc2ccccc2n1 + hydrogen atom ([H]) | 110.3 |
| C-H | NCCOC(=O)C1[CH]C1C(=O)Nc1cnc2ccccc2n1 + hydrogen atom ([H]) | 111.8 |
| C-H | NCCOC(=O)C1CC1C(=O)Nc1cnc2cc[c]cc2n1 + hydrogen atom ([H]) | 112.9 |
| C-H | NCCOC(=O)C1CC1C(=O)Nc1cnc2c[c]ccc2n1 + hydrogen atom ([H]) | 113.2 |
| C-H | NCCOC(=O)C1CC1C(=O)Nc1cnc2ccc[c]c2n1 + hydrogen atom ([H]) | 114.6 |
| C-H | NCCOC(=O)C1CC1C(=O)Nc1cnc2[c]cccc2n1 + hydrogen atom ([H]) | 114.8 |

**NCCOc1cnnnc1**

| bond | radicals formed | bond dissociation enthalpy (kcal/mol) |
| --- | --- | --- |
| C-O | [CH2]CN + [O]c1cnnnc1 | 75.8 |
| C-C | [CH2]N + [CH2]Oc1cnnnc1 | 83.5 |
| C-N | amino radical ([NH2]) + [CH2]COc1cnnnc1 | 87.3 |
| C-H | N[CH]COc1cnnnc1 + hydrogen atom ([H]) | 91.1 |
| C-H | NC[CH]Oc1cnnnc1 + hydrogen atom ([H]) | 98.4 |
| N-H | [NH]CCOc1cnnnc1 + hydrogen atom ([H]) | 101.0 |
| C-O | NCC[O] + [c]1cnnnc1 | 101.8 |
| C-H | NCCOc1[c]nnnc1 + hydrogen atom ([H]) | 105.6 |

**NCCS(=O)(=O)c1cc(Br)c[nH]1**

| bond | radicals formed | bond dissociation enthalpy (kcal/mol) |
| --- | --- | --- |
| C-S | [CH2]CN + O=[S](=O)c1cc(Br)c[nH]1 | 74.8 |
| C-C | [CH2]N + [CH2]S(=O)(=O)c1cc(Br)c[nH]1 | 86.4 |
| C-N | amino radical ([NH2]) + [CH2]CS(=O)(=O)c1cc(Br)c[nH]1 | 86.5 |
| C-Br | NCCS(=O)(=O)c1c[c]c[nH]1 + bromine atom ([Br]) | 86.6 |
| C-H | N[CH]CS(=O)(=O)c1cc(Br)c[nH]1 + hydrogen atom ([H]) | 89.8 |
| C-S | NCC[S](=O)=O + Brc1c[c][nH]c1 | 90.7 |
| N-H | NCCS(=O)(=O)C1=CC(Br)=C[N]1 + hydrogen atom ([H]) | 97.6 |
| C-H | NC[CH]S(=O)(=O)c1cc(Br)c[nH]1 + hydrogen atom ([H]) | 98.6 |
| N-H | [NH]CCS(=O)(=O)c1cc(Br)c[nH]1 + hydrogen atom ([H]) | 100.3 |
| C-H | NCCS(=O)(=O)c1cc(Br)[c][nH]1 + hydrogen atom ([H]) | 121.0 |
| C-H | NCCS(=O)(=O)c1[c]c(Br)c[nH]1 + hydrogen atom ([H]) | 122.4 |

**NCCSC1CC1**

| bond | radicals formed | bond dissociation enthalpy (kcal/mol) |
| --- | --- | --- |
| C-S | [CH2]CN + [S]C1CC1 | 71.3 |
| C-C | [CH2]N + [CH2]SC1CC1 | 75.9 |
| C-S | NCC[S] + [CH]1CC1 | 82.8 |
| C-N | amino radical ([NH2]) + [CH2]CSC1CC1 | 85.2 |
| C-H | N[CH]CSC1CC1 + hydrogen atom ([H]) | 90.3 |
| C-H | NC[CH]SC1CC1 + hydrogen atom ([H]) | 93.8 |
| C-H | NCCS[C]1CC1 + hydrogen atom ([H]) | 99.5 |
| N-H | [NH]CCSC1CC1 + hydrogen atom ([H]) | 100.1 |
| C-H | NCCSC1[CH]C1 + hydrogen atom ([H]) | 108.9 |

**NCCSc1nn[nH]n1**

| bond | radicals formed | bond dissociation enthalpy (kcal/mol) |
| --- | --- | --- |
| C-S | [CH2]CN + [S]c1nn[nH]n1 | 74.2 |
| C-C | [CH2]N + [CH2]Sc1nn[nH]n1 | 78.1 |
| C-N | amino radical ([NH2]) + [CH2]CSc1nn[nH]n1 | 85.6 |
| C-H | N[CH]CSc1nn[nH]n1 + hydrogen atom ([H]) | 90.6 |
| C-H | NC[CH]Sc1nn[nH]n1 + hydrogen atom ([H]) | 95.9 |
| C-S | NCC[S] + [c]1nn[nH]n1 | 96.0 |
| N-H | NCCSC1=N[N]N=N1 + hydrogen atom ([H]) | 98.8 |
| N-H | [NH]CCSc1nn[nH]n1 + hydrogen atom ([H]) | 100.4 |